Computed conformers of C#CCc1cccc(CF)c1 (isolated molecules, atoms numbered as in the SMILES, hydrogens last, from a machine-learned potential, ±0.4 kJ/mol)

conformer: shape | relative energy (kJ/mol)
1: C2-C3-C4-C5 74°; C7-C8-C9-F10 -162° | 0.00
2: C2-C3-C4-C5 -88°; C7-C8-C9-F10 -173° | 0.07